Bond lengths and angles of CS(=O)(=O)[C@H]1C=C[C@H](c2ccncc2)C=C1, calculated (isolated molecules, atoms numbered as in the SMILES, hydrogens last):

bond,length (Å)
C1-S2,1.766
S2=O3,1.434
S2=O4,1.434
S2-C5,1.805
C5-C6,1.494
C6=C7,1.333
C7-C8,1.502
C8-C9,1.517
C9:C10,1.392
C10:C11,1.388
C11:N12,1.337
N12:C13,1.333
C13:C14,1.392
C8-C15,1.502
C15=C16,1.333
C16-C5,1.494
C14:C9,1.389

angle,value (degrees)
C1-S2-O3,108.2
C1-S2-O4,108.3
C1-S2-C5,104.5
O3-S2-O4,120.1
O3-S2-C5,107.3
O4-S2-C5,107.3
S2-C5-C6,110.5
S2-C5-C16,110.5
C6-C5-C16,114.1
C5-C6-C7,122.7
C6-C7-C8,124.2
C7-C8-C9,110.3
C7-C8-C15,112.2
C9-C8-C15,110.4